Calculated positions (Å) and forces (eV/Å, ±0.009), distorted molecules. Atoms in the order of the SMILES, hydrogens last

## CC/C=C(\CO)C1CC1

Energy above the relaxed shape: 7.310 eV

{"atoms": ["C", "C", "C", "C", "C", "O", "C", "C", "C", "H", "H", "H", "H", "H", "H", "H", "H", "H", "H", "H", "H", "H", "H"],
 "positions": [[-0.436, -2.297, 2.076], [-1.397, -1.484, 0.961], [-0.575, -0.956, 0.075], [-0.463, 0.523, -0.327], [-1.175, 1.57, 0.363], [-0.179, 2.287, 0.704], [0.42, 0.816, -1.404], [1.912, 1.423, -1.181], [1.491, 0.231, -1.941], [0.469, -1.69, 2.466], [0.181, -3.179, 1.475], [-0.981, -2.651, 2.999], [-1.849, -0.787, 1.55], [-2.092, -2.218, 0.662], [0.043, -1.614, -0.447], [-1.696, 2.036, -0.478], [-1.912, 1.126, 1.025], [0.513, 2.597, 0.349], [-0.037, 1.533, -2.135], [2.287, 0.982, -0.253], [2.312, 2.029, -1.715], [1.721, -0.903, -1.34], [1.84, 0.1, -3.124]],
 "forces": [[1.907, -0.874, -1.05], [-0.329, -4.339, 6.626], [3.621, 8.877, -6.406], [-0.953, -10.5, 1.357], [-2.18, -2.528, -5.349], [-4.449, 2.455, 10.842], [-3.146, 6.622, -0.894], [-5.118, -9.111, 7.002], [6.129, -8.819, -3.347], [-1.724, -0.33, -0.762], [-1.996, 1.803, 1.63], [0.418, 0.03, -1.312], [-1.772, 1.924, 1.486], [-0.846, -0.807, -0.699], [1.042, -0.817, -1.024], [-1.109, 0.49, 0.195], [0.446, 0.84, 1.053], [7.177, 2.596, -5.334], [-0.136, -0.492, 0.59], [0.36, 1.333, -0.147], [4.438, 7.87, -5.654], [-0.199, 3.276, -2.001], [-1.582, 0.501, 3.196]]}

## CC(=O)CC[C@H](Cl)c1ccncc1

Energy above the relaxed shape: 0.632 eV

{"atoms": ["C", "C", "O", "C", "C", "C", "Cl", "C", "C", "C", "N", "C", "C", "H", "H", "H", "H", "H", "H", "H", "H", "H", "H", "H", "H"],
 "positions": [[0.717, -3.311, 2.575], [0.82, -2.151, 1.543], [1.683, -1.306, 1.6], [-0.294, -2.15, 0.48], [-0.201, -0.903, -0.391], [-0.478, 0.377, 0.314], [-2.194, 0.351, 0.925], [-0.371, 1.567, -0.623], [0.83, 2.345, -0.573], [0.996, 3.361, -1.443], [0.159, 3.648, -2.382], [-0.967, 2.935, -2.454], [-1.229, 1.912, -1.607], [1.667, -3.332, 3.122], [0.58, -4.244, 2.024], [-0.121, -3.175, 3.173], [-1.203, -2.247, 0.963], [-0.191, -3.041, -0.097], [0.835, -0.805, -0.846], [-0.9, -1.037, -1.275], [0.116, 0.541, 1.153], [1.591, 2.104, 0.224], [1.909, 3.972, -1.412], [-1.647, 3.209, -3.232], [-2.179, 1.355, -1.726]],
 "forces": [[2.194, 0.474, -2.115], [-0.776, -0.936, 0.583], [-0.093, -0.17, -0.092], [2.69, 1.2, -0.163], [0.43, -1.049, -1.971], [-2.143, 1.037, -1.615], [0.112, -0.111, 0.208], [3.175, 0.373, 1.152], [-0.475, -2.559, 2.713], [2.439, 0.975, 0.347], [-1.725, 1.014, -1.937], [0.961, 1.057, -0.575], [-2.926, -1.76, -0.234], [-0.51, -0.08, 0.098], [0.062, 0.013, 0.086], [-1.394, 0.345, 1.278], [-1.974, 0.043, 1.039], [0.252, -0.669, -0.583], [-1.053, -0.25, 0.617], [0.669, 0.397, 1.008], [0.992, 0.093, 1.312], [-0.848, 0.385, -1.039], [-0.375, -0.272, 0.076], [-0.304, 0.061, -0.302], [0.62, 0.392, 0.109]]}

## N#CCCC(=N)C(F)(F)F

Energy above the relaxed shape: 0.845 eV

{"atoms": ["N", "C", "C", "C", "C", "N", "C", "F", "F", "F", "H", "H", "H", "H", "H"],
 "positions": [[2.018, -1.124, -3.234], [1.218, -0.611, -2.575], [0.224, 0.028, -1.716], [0.466, -0.326, -0.253], [-0.542, 0.323, 0.646], [-1.472, 1.055, 0.198], [-0.36, 0.036, 2.13], [-1.471, 0.758, 3.02], [-0.433, -1.276, 2.37], [0.837, 0.456, 2.549], [-0.77, -0.289, -2.025], [0.268, 1.105, -1.858], [1.467, -0.017, 0.053], [0.426, -1.408, -0.108], [-2.059, 1.41, 0.952]],
 "forces": [[-0.021, 0.008, 0.016], [0.032, -0.01, -0.001], [-0.054, 0.0, 0.007], [0.121, -0.138, 0.111], [-0.654, 0.445, 0.353], [-0.023, 0.029, -0.037], [-1.302, 0.754, 1.886], [3.374, -2.189, -2.721], [-0.385, 1.083, 0.242], [-1.169, 0.017, 0.134], [0.004, 0.008, 0.009], [-0.002, 0.017, -0.005], [0.018, 0.004, -0.005], [0.004, 0.018, -0.019], [0.055, -0.049, 0.026]]}